## Bond dissociation enthalpies (computed, isolated molecules, 298.15 K, some bonds left out, ±0.5 kcal/mol)

### C=Cc1cccc(NNP(C)C)c1

bond,radicals formed,bond dissociation enthalpy (kcal/mol)
C-C,[CH]=C (vinyl radical) + CP(C)NNc1c[c]ccc1,115.6
C-H,C=Cc1[c]c(NNP(C)C)ccc1 + [H] (hydrogen atom),113.4
C-H,C=Cc1cc[c]c(NNP(C)C)c1 + [H] (hydrogen atom),113.4
C-H,C=Cc1[c]ccc(NNP(C)C)c1 + [H] (hydrogen atom),113.1
C-H,C=Cc1c[c]cc(NNP(C)C)c1 + [H] (hydrogen atom),112.3
C-H,[CH]=Cc1cccc(NNP(C)C)c1 + [H] (hydrogen atom),110.9
C-H,C=[C]c1cccc(NNP(C)C)c1 + [H] (hydrogen atom),103.2
C-H,[CH2]P(C)NNc1cccc(C=C)c1 + [H] (hydrogen atom),98.3
C-N,C=Cc1c[c]ccc1 + CP(C)N[NH],82.9
N-H,C=Cc1cccc(N[N]P(C)C)c1 + [H] (hydrogen atom),78.2
N-H,C=Cc1cccc([N]NP(C)C)c1 + [H] (hydrogen atom),74.6
C-P,C=Cc1cccc(NN[P]C)c1 + [CH3] (methyl radical),72.8
N-P,C=Cc1cccc(N[NH])c1 + C[P]C,57.8
N-N,C=Cc1cccc([NH])c1 + CP(C)[NH],42.3

### C=Cc1cc(OC(C)=O)no1

bond,radicals formed,bond dissociation enthalpy (kcal/mol)
C-C,[CH]=C (vinyl radical) + CC(=O)Oc1c[c]on1,124.7
C-H,C=Cc1[c]c(OC(C)=O)no1 + [H] (hydrogen atom),121.7
C-H,[CH]=Cc1cc(OC(C)=O)no1 + [H] (hydrogen atom),113.1
C-H,C=[C]c1cc(OC(C)=O)no1 + [H] (hydrogen atom),106.0
C-O,C=Cc1c[c]no1 + CC([O])=O,102.8
C-H,[CH2]C(=O)Oc1cc(C=C)on1 + [H] (hydrogen atom),98.5
C-C,C=Cc1cc(O[C]=O)no1 + [CH3] (methyl radical),94.9
C-O,C=Cc1cc([O])no1 + C[C]=O (acetyl radical),77.8

### NC(=O)N1CC(c2ccccc2)CC1=O

bond,radicals formed,bond dissociation enthalpy (kcal/mol)
N-H,[NH]C(=O)N1CC(c2ccccc2)CC1=O + [H] (hydrogen atom),115.6
C-H,NC(=O)N1CC(c2cc[c]cc2)CC1=O + [H] (hydrogen atom),113.2
C-H,NC(=O)N1CC(c2c[c]ccc2)CC1=O + [H] (hydrogen atom),112.8
C-H,NC(=O)N1CC(c2[c]cccc2)CC1=O + [H] (hydrogen atom),112.0
C-N,[NH2] (amino radical) + O=[C]N1CC(c2ccccc2)CC1=O,105.4
C-N,N[C]=O + O=C1CC(c2ccccc2)C[N]1,103.6
C-C,NC(=O)N1C[CH]CC1=O + [c]1ccccc1 (phenyl radical),100.5
C-H,NC(=O)N1[CH]C(c2ccccc2)CC1=O + [H] (hydrogen atom),95.1
C-H,NC(=O)N1CC(c2ccccc2)[CH]C1=O + [H] (hydrogen atom),94.6
C-H,NC(=O)N1C[C](c2ccccc2)CC1=O + [H] (hydrogen atom),84.7

### NC(CCc1ccccc1)C[N+](=O)[O-]

bond,radicals formed,bond dissociation enthalpy (kcal/mol)
C-H,NC(CCc1cc[c]cc1)C[N+](=O)[O-] + [H] (hydrogen atom),112.4
C-H,NC(CCc1[c]cccc1)C[N+](=O)[O-] + [H] (hydrogen atom),112.2
C-H,NC(CCc1c[c]ccc1)C[N+](=O)[O-] + [H] (hydrogen atom),112.0
C-C,[CH2]CC(N)C[N+](=O)[O-] + [c]1ccccc1 (phenyl radical),103.0
N-H,[NH]C(CCc1ccccc1)C[N+](=O)[O-] + [H] (hydrogen atom),101.1
C-H,NC([CH]Cc1ccccc1)C[N+](=O)[O-] + [H] (hydrogen atom),99.6
C-H,NC([CH][N+](=O)[O-])CCc1ccccc1 + [H] (hydrogen atom),97.5
C-H,N[C](CCc1ccccc1)C[N+](=O)[O-] + [H] (hydrogen atom),87.8
C-H,NC(C[CH]c1ccccc1)C[N+](=O)[O-] + [H] (hydrogen atom),87.7
C-N,[NH2] (amino radical) + O=[N+]([O-])C[CH]CCc1ccccc1,86.4
C-C,N[CH]CCc1ccccc1 + [CH2][N+](=O)[O-],84.0
C-C,N[CH]C[N+](=O)[O-] + [CH2]Cc1ccccc1,80.6
C-C,[CH2]C(N)C[N+](=O)[O-] + [CH2]c1ccccc1 (benzyl radical),78.9
C-N,[CH2]C(N)CCc1ccccc1 + O=[N+][O-],62.3

### N#CC=CCOO

bond,radicals formed,bond dissociation enthalpy (kcal/mol)
C-C,[C]#N + [CH]=CCOO,132.7
C-H,N#CC=[C]COO + [H] (hydrogen atom),109.7
C-H,N#C[C]=CCOO + [H] (hydrogen atom),106.8
O-H,N#CC=CCO[O] + [H] (hydrogen atom),87.2
C-O,[CH2]C=CC#N + [O]O,52.1
O-O,N#CC=CC[O] + [OH] (hydroxyl radical),44.5

### CNc1cccc(NO)n1

bond,radicals formed,bond dissociation enthalpy (kcal/mol)
C-H,CNc1cc[c]c(NO)n1 + [H] (hydrogen atom),115.7
C-H,CNc1[c]ccc(NO)n1 + [H] (hydrogen atom),114.0
C-H,CNc1c[c]cc(NO)n1 + [H] (hydrogen atom),112.0
C-N,C[NH] + ONc1ccc[c]n1,102.2
C-H,[CH2]Nc1cccc(NO)n1 + [H] (hydrogen atom),91.5
N-H,C[N]c1cccc(NO)n1 + [H] (hydrogen atom),91.2
C-N,CNc1ccc[c]n1 + [NH]O,84.5
C-N,[CH3] (methyl radical) + [NH]c1cccc(NO)n1,75.4
N-H,CNc1cccc([N]O)n1 + [H] (hydrogen atom),74.1
O-H,CNc1cccc(N[O])n1 + [H] (hydrogen atom),71.7
N-O,CNc1cccc([NH])n1 + [OH] (hydroxyl radical),51.3